Bonds broken and formed, calculated (gas phase, 298.15 K, bond dissociation enthalpies in kcal/mol, ±0.5 kcal/mol)

COc1ncc(F)nn1 + methane, C → fluoromethane, CF + COc1nccnn1: ΔH 8.2 kcal/mol
  broken: F-C in COc1ncc(F)nn1 124.2, C-H in methane, C 104.7
  formed: F-C in fluoromethane, CF 110.3, C-H in COc1nccnn1 110.4